A relaxed molecule: calculated positions (Å); atoms in the order of the SMILES, hydrogens last

CC[C@H](C)C(=O)N=[N+]=[N-]:

atom x y z
C1 1.45 -1.66 -0.47
C2 0.06 -1.17 -0.83
C3 -0.51 -0.21 0.20
C4 -1.97 0.17 -0.11
C5 0.29 1.07 0.26
O6 0.89 1.56 -0.66
N7 0.20 1.68 1.55
N8 0.81 2.77 1.59
N9 1.34 3.75 1.71
H10 1.45 -2.17 0.50
H11 2.16 -0.84 -0.42
H12 1.82 -2.37 -1.21
H13 -0.62 -2.01 -0.92
H14 0.08 -0.67 -1.80
H15 -0.48 -0.66 1.19
H16 -2.03 0.65 -1.09
H17 -2.37 0.85 0.64
H18 -2.58 -0.73 -0.14